# Effects of one substituent, computed (gas phase, 298.15 K, machine-learned potential, ±2 kJ/mol)

## Bond dissociation enthalpy

substituent: molecule | product | bond dissociation enthalpy (kJ/mol)
isopropyl: C=CC1CCN(C(C)C)CC1 | C=CC1[CH]CN(C(C)C)CC1 + [H] | 421.2
acetoxy: C=CC1CCN(OC(C)=O)CC1 | C=CC1[CH]CN(OC(C)=O)CC1 + [H] | 419.9
bromo: C=CC1CCN(Br)CC1 | C=CC1[CH]CN(Br)CC1 + [H] | 421.1
nitro: C=CC1CCN([N+](=O)[O-])CC1 | C=CC1[CH]CN([N+](=O)[O-])CC1 + [H] | 421.4
phenyl: C=CC1CCN(c2ccccc2)CC1 | C=CC1[CH]CN(c2ccccc2)CC1 + [H] | 422.1
acetyl: C=CC1CCN(C(C)=O)CC1 | C=CC1[CH]CN(C(C)=O)CC1 + [H] | 422.1
hydroxy: C=CC1CCN(O)CC1 | C=CC1[CH]CN(O)CC1 + [H] | 420.7
methyl: C=CC1CCN(C)CC1 | C=CC1[CH]CN(C)CC1 + [H] | 421.4
aminomethyl: C=CC1CCN(CN)CC1 | C=CC1[CH]CN(CN)CC1 + [H] | 421.5
fluoro: C=CC1CCN(F)CC1 | C=CC1[CH]CN(F)CC1 + [H] | 421.4
chloro: C=CC1CCN(Cl)CC1 | C=CC1[CH]CN(Cl)CC1 + [H] | 421.3
hydroxymethyl: C=CC1CCN(CO)CC1 | C=CC1[CH]CN(CO)CC1 + [H] | 422.1
acetamido: C=CC1CCN(NC(C)=O)CC1 | C=CC1[CH]CN(NC(C)=O)CC1 + [H] | 421.4
benzyl: C=CC1CCN(Cc2ccccc2)CC1 | C=CC1[CH]CN(Cc2ccccc2)CC1 + [H] | 421.5
carbamoyl: C=CC1CCN(C(N)=O)CC1 | C=CC1[CH]CN(C(N)=O)CC1 + [H] | 421.2
ethyl: C=CC1CCN(CC)CC1 | C=CC1[CH]CN(CC)CC1 + [H] | 421.4
tert-butyl: C=CC1CCN(C(C)(C)C)CC1 | C=CC1[CH]CN(C(C)(C)C)CC1 + [H] | 421.3
amino: C=CC1CCN(N)CC1 | C=CC1[CH]CN(N)CC1 + [H] | 420.7
methylthio: C=CC1CCN(SC)CC1 | C=CC1[CH]CN(SC)CC1 + [H] | 421.8
vinyl: C=CC1CCN(C=C)CC1 | C=CC1[CH]CN(C=C)CC1 + [H] | 422.4
methoxycarbonyl: C=CC1CCN(C(=O)OC)CC1 | C=CC1[CH]CN(C(=O)OC)CC1 + [H] | 421.6
methoxy: C=CC1CCN(OC)CC1 | C=CC1[CH]CN(OC)CC1 + [H] | 418.5
trifluoromethyl: C=CC1CCN(C(F)(F)F)CC1 | C=CC1[CH]CN(C(F)(F)F)CC1 + [H] | 422.9
ethynyl: C#CN1CCC(C=C)CC1 | C#CN1C[CH]C(C=C)CC1 + [H] | 422.0
H: C=CC1CCNCC1 | C=CC1[CH]CNCC1 + [H] | 420.8
formyl: C=CC1CCN(C=O)CC1 | C=CC1[CH]CN(C=O)CC1 + [H] | 422.4
mercapto: C=CC1CCN(S)CC1 | C=CC1[CH]CN(S)CC1 + [H] | 421.3
cyclopropyl: C=CC1CCN(C2CC2)CC1 | C=CC1[CH]CN(C2CC2)CC1 + [H] | 421.3
cyano: C=CC1CCN(C#N)CC1 | C=CC1[CH]CN(C#N)CC1 + [H] | 422.8
methylsulfonyl: C=CC1CCN(S(C)(=O)=O)CC1 | C=CC1[CH]CN(S(C)(=O)=O)CC1 + [H] | 423.4
dimethylamino: C=CC1CCN(N(C)C)CC1 | C=CC1[CH]CN(N(C)C)CC1 + [H] | 422.3
carboxy: C=CC1CCN(C(=O)O)CC1 | C=CC1[CH]CN(C(=O)O)CC1 + [H] | 422.0

substituent: molecule | product | bond dissociation enthalpy (kJ/mol)
aminomethyl: C=Cc1cnc(CN)cn1 | C=Cc1[c]nc(CN)cn1 + [H] | 442.2
mercapto: C=Cc1cnc(S)cn1 | C=Cc1[c]nc(S)cn1 + [H] | 449.0
hydroxy: C=Cc1cnc(O)cn1 | C=Cc1[c]nc(O)cn1 + [H] | 452.8
H: C=Cc1cnccn1 | C=Cc1[c]nccn1 + [H] | 445.6
acetoxy: C=Cc1cnc(OC(C)=O)cn1 | C=Cc1[c]nc(OC(C)=O)cn1 + [H] | 450.9
tert-butyl: C=Cc1cnc(C(C)(C)C)cn1 | C=Cc1[c]nc(C(C)(C)C)cn1 + [H] | 442.1
trifluoromethyl: C=Cc1cnc(C(F)(F)F)cn1 | C=Cc1[c]nc(C(F)(F)F)cn1 + [H] | 448.9
hydroxymethyl: C=Cc1cnc(CO)cn1 | C=Cc1[c]nc(CO)cn1 + [H] | 450.2
isopropyl: C=Cc1cnc(C(C)C)cn1 | C=Cc1[c]nc(C(C)C)cn1 + [H] | 443.6
fluoro: C=Cc1cnc(F)cn1 | C=Cc1[c]nc(F)cn1 + [H] | 452.9
benzyl: C=Cc1cnc(Cc2ccccc2)cn1 | C=Cc1[c]nc(Cc2ccccc2)cn1 + [H] | 446.6
bromo: C=Cc1cnc(Br)cn1 | C=Cc1[c]nc(Br)cn1 + [H] | 450.3
cyano: C=Cc1cnc(C#N)cn1 | C=Cc1[c]nc(C#N)cn1 + [H] | 448.8
acetamido: C=Cc1cnc(NC(C)=O)cn1 | C=Cc1[c]nc(NC(C)=O)cn1 + [H] | 449.2
ethynyl: C#Cc1cnc(C=C)cn1 | C#Cc1cnc(C=C)[c]n1 + [H] | 445.5
methoxycarbonyl: C=Cc1cnc(C(=O)OC)cn1 | C=Cc1[c]nc(C(=O)OC)cn1 + [H] | 445.9
dimethylamino: C=Cc1cnc(N(C)C)cn1 | C=Cc1[c]nc(N(C)C)cn1 + [H] | 444.6
chloro: C=Cc1cnc(Cl)cn1 | C=Cc1[c]nc(Cl)cn1 + [H] | 450.4
methoxy: C=Cc1cnc(OC)cn1 | C=Cc1[c]nc(OC)cn1 + [H] | 451.4
acetyl: C=Cc1cnc(C(C)=O)cn1 | C=Cc1[c]nc(C(C)=O)cn1 + [H] | 447.0
nitro: C=Cc1cnc([N+](=O)[O-])cn1 | C=Cc1[c]nc([N+](=O)[O-])cn1 + [H] | 452.0
carboxy: C=Cc1cnc(C(=O)O)cn1 | C=Cc1[c]nc(C(=O)O)cn1 + [H] | 452.9
vinyl: C=Cc1cnc(C=C)cn1 | C=Cc1[c]nc(C=C)cn1 + [H] | 445.4
cyclopropyl: C=Cc1cnc(C2CC2)cn1 | C=Cc1[c]nc(C2CC2)cn1 + [H] | 444.8
methylthio: C=Cc1cnc(SC)cn1 | C=Cc1[c]nc(SC)cn1 + [H] | 449.0
methylsulfonyl: C=Cc1cnc(S(C)(=O)=O)cn1 | C=Cc1[c]nc(S(C)(=O)=O)cn1 + [H] | 450.2
amino: C=Cc1cnc(N)cn1 | C=Cc1[c]nc(N)cn1 + [H] | 449.3
formyl: C=Cc1cnc(C=O)cn1 | C=Cc1[c]nc(C=O)cn1 + [H] | 448.4
phenyl: C=Cc1cnc(-c2ccccc2)cn1 | C=Cc1[c]nc(-c2ccccc2)cn1 + [H] | 444.1
ethyl: C=Cc1cnc(CC)cn1 | C=Cc1[c]nc(CC)cn1 + [H] | 443.9
carbamoyl: C=Cc1cnc(C(N)=O)cn1 | C=Cc1[c]nc(C(N)=O)cn1 + [H] | 449.0

## Proton affinity

substituent: molecule | product | proton affinity (kJ/mol)
fluoro: C=CC(=O)CF | C=CC(=[OH+])CF | 815.4
phenyl: C=CC(=O)Cc1ccccc1 | C=CC(=[OH+])Cc1ccccc1 | 868.1
cyclopropyl: C=CC(=O)CC1CC1 | C=CC(=[OH+])CC1CC1 | 865.5
formyl: C=CC(=O)CC=O | C=CC(=[OH+])CC=O | 854.5
cyclobutyl: C=CC(=O)CC1CCC1 | C=CC(=[OH+])CC1CCC1 | 851.2
4-aminophenyl: C=CC(=O)Cc1ccc(N)cc1 | C=CC(=[OH+])Cc1ccc(N)cc1 | 888.6
bromo: C=CC(=O)CBr | C=CC(=[OH+])CBr | 825.0
amino: C=CC(=O)CN | C=CC(=[OH+])CN | 888.3
4-nitrophenyl: C=CC(=O)Cc1ccc([N+](=O)[O-])cc1 | C=CC(=[OH+])Cc1ccc([N+](=O)[O-])cc1 | 833.1
chloromethyl: C=CC(=O)CCCl | C=CC(=[OH+])CCCl | 837.9
methylthio: C=CC(=O)CSC | C=CC(=[OH+])CSC | 857.6
allyl: C=CCCC(=O)C=C | C=CCCC(=[OH+])C=C | 865.8
trifluoromethyl: C=CC(=O)CC(F)(F)F | C=CC(=[OH+])CC(F)(F)F | 802.3
mercapto: C=CC(=O)CS | C=CC(=[OH+])CS | 823.7
cyanomethyl: C=CC(=O)CCC#N | C=CC(=[OH+])CCC#N | 814.0
fluoromethyl: C=CC(=O)CCF | C=CC(=[OH+])CCF | 838.8
2-furyl: C=CC(=O)Cc1ccco1 | C=CC(=[OH+])Cc1ccco1 | 862.0
hydroxymethyl: C=CC(=O)CCO | C=CC(=[OH+])CCO | 872.2
methyl: C=CC(=O)CC | C=CC(=[OH+])CC | 841.1
2-thienyl: C=CC(=O)Cc1cccs1 | C=CC(=[OH+])Cc1cccs1 | 863.7
2-oxopropyl: C=CC(=O)CCC(C)=O | C=CC(=[OH+])CCC(C)=O | 898.0
acetyl: C=CC(=O)CC(C)=O | C=CC(=[OH+])CC(C)=O | 876.7
nitro: C=CC(=O)C[N+](=O)[O-] | C=CC(=[OH+])C[N+](=O)[O-] | 810.8
cyano: C=CC(=O)CC#N | C=CC(=[OH+])CC#N | 789.9
2-hydroxyethyl: C=CC(=O)CCCO | C=CC(=[OH+])CCCO | 904.8
4-fluorophenyl: C=CC(=O)Cc1ccc(F)cc1 | C=CC(=[OH+])Cc1ccc(F)cc1 | 857.7
vinyl: C=CCC(=O)C=C | C=CCC(=[OH+])C=C | 854.7
4-chlorophenyl: C=CC(=O)Cc1ccc(Cl)cc1 | C=CC(=[OH+])Cc1ccc(Cl)cc1 | 856.4
isopropyl: C=CC(=O)CC(C)C | C=CC(=[OH+])CC(C)C | 848.8
4-pyridyl: C=CC(=O)Cc1ccncc1 | C=CC(=[OH+])Cc1ccncc1 | 842.4
methoxymethyl: C=CC(=O)CCOC | C=CC(=[OH+])CCOC | 892.7
dimethylphosphino: C=CC(=O)CP(C)C | C=CC(=[OH+])CP(C)C | 868.4
difluoromethyl: C=CC(=O)CC(F)F | C=CC(=[OH+])CC(F)F | 819.0
oxiranyl: C=CC(=O)CC1CO1 | C=CC(=[OH+])CC1CO1 | 875.1
methylsulfonyl: C=CC(=O)CS(C)(=O)=O | C=CC(=[OH+])CS(C)(=O)=O | 836.7
4-cyanophenyl: C=CC(=O)Cc1ccc(C#N)cc1 | C=CC(=[OH+])Cc1ccc(C#N)cc1 | 835.7
acetoxy: C=CC(=O)COC(C)=O | C=CC(=[OH+])COC(C)=O | 857.5
propynyl: C=CC(=O)CC#CC | C=CC(=[OH+])CC#CC | 864.2
methoxy: C=CC(=O)COC | C=CC(=[OH+])COC | 865.6
trimethylsilyl: C=CC(=O)C[Si](C)(C)C | C=CC(=[OH+])C[Si](C)(C)C | 886.5